Bond strengths of N#CC(CC1CC1)C1CC1, calculated (gas phase, 298.15 K, ±0.02 eV):

bond	radicals formed	bond dissociation enthalpy (eV)
C-C	[C]#N + [CH](CC1CC1)C1CC1	5.140
C-H	N#CC(CC1CC1)C1[CH]C1 + [H]	4.728
C-H	N#CC(CC1[CH]C1)C1CC1 + [H]	4.723
C-H	N#CC(CC1CC1)[C]1CC1 + [H]	4.649
C-H	N#CC(C[C]1CC1)C1CC1 + [H]	4.621
C-C	[CH2]C(C#N)C1CC1 + [CH]1CC1	4.378
C-H	N#CC([CH]C1CC1)C1CC1 + [H]	4.271
C-C	N#C[CH]CC1CC1 + [CH]1CC1	3.961
C-H	N#C[C](CC1CC1)C1CC1 + [H]	3.824
C-C	N#C[CH]C1CC1 + [CH2]C1CC1	3.309